Bonds broken and formed, calculated (gas phase, 298.15 K, bond dissociation enthalpies in kJ/mol, from a machine-learned potential, ±3 kJ/mol)

O=[N+]([O-])c1cccc2cc(C3CC3)[nH]c12 + ClCl (chlorine) -> O=[N+]([O-])c1cc(Cl)cc2cc(C3CC3)[nH]c12 + Cl (hydrogen chloride): ΔH -117.0 kJ/mol
  broken: C-H in O=[N+]([O-])c1cccc2cc(C3CC3)[nH]c12 476.1, Cl-Cl in ClCl (chlorine) 242.0
  formed: C-Cl in O=[N+]([O-])c1cc(Cl)cc2cc(C3CC3)[nH]c12 404.0, H-Cl in Cl (hydrogen chloride) 431.1